Calculated enthalpies of homolysis of C=Cc1coc(CC)n1 (gas phase, 298.15 K, from a machine-learned potential, ±0.5 kcal/mol)

bond,radicals formed,enthalpy of homolysis (kcal/mol)
C-C,[CH]=C (vinyl radical) + CCc1n[c]co1,124.0
C-C,C=Cc1co[c]n1 + [CH2]C (ethyl radical),112.2
C-C,[CH2]c1nc(C=C)co1 + [CH3] (methyl radical),78.1
C-H,[CH]=Cc1coc(CC)n1 + [H] (hydrogen atom),112.8
C-H,C=[C]c1coc(CC)n1 + [H] (hydrogen atom),107.0
C-H,C=Cc1[c]oc(CC)n1 + [H] (hydrogen atom),121.0
C-H,C=Cc1coc([CH]C)n1 + [H] (hydrogen atom),86.9
C-H,[CH2]Cc1nc(C=C)co1 + [H] (hydrogen atom),102.4